## Electron affinities of radicals (calculated, gas phase, 298.15 K, ±2 kJ/mol)

| radical | anion | electron affinity (kJ/mol) |
| --- | --- | --- |
| NC[N]C(=O)NCc1ccccc1 | NC[N-]C(=O)NCc1ccccc1 | 262 |
| NCNC(=O)[N]Cc1ccccc1 | NCNC(=O)[N-]Cc1ccccc1 | 263 |
| [CH2]C(=O)C=CC=C[SiH3] | [CH2-]C(=O)C=CC=C[SiH3] | 216 |